## Calculated electron affinities of radicals (isolated molecules, 298.15 K, ±0.02 eV)

{"radical": "CN(C=O)CC[O]", "anion": "CN(C=O)CC[O-]", "electron_affinity_ev": 2.354}
{"radical": "CN(C=O)C[NH]", "anion": "CN(C=O)C[NH-]", "electron_affinity_ev": 1.595}
{"radical": "CN(C=O)C[S]", "anion": "CN(C=O)C[S-]", "electron_affinity_ev": 2.599}
{"radical": "CN([CH]S(C)(=O)=O)C=O", "anion": "CN(C=O)[CH-]S(C)(=O)=O", "electron_affinity_ev": 2.371}
{"radical": "[CH2]S(=O)(=O)CN(C)C=O", "anion": "[CH2-]S(=O)(=O)CN(C)C=O", "electron_affinity_ev": 2.593}
{"radical": "CN([CH]S(C)=O)C=O", "anion": "CN(C=O)[CH-]S(C)=O", "electron_affinity_ev": 2.061}
{"radical": "[CH2]S(=O)CN(C)C=O", "anion": "[CH2-]S(=O)CN(C)C=O", "electron_affinity_ev": 2.145}
{"radical": "CN(C=O)Cc1ccc([NH])cc1", "anion": "CN(C=O)Cc1ccc([NH-])cc1", "electron_affinity_ev": 1.960}